Calculated bonds broken and formed (isolated molecules, 298.15 K, bond dissociation enthalpies in kcal/mol, from a machine-learned potential, ±0.5 kcal/mol)

C#CCC1CCCO1 + Br → BrC1CCCO1 + C#CC: ΔH 1.1 kcal/mol
  broken: C-C in C#CCC1CCCO1 75.0, Br-H in Br 87.2
  formed: C-Br in BrC1CCCO1 69.6, C-H in C#CC 91.5

C1CC(C2CCCO2)C1 + ClCl → Cl + ClC1CCC(C2CCC2)O1: ΔH -35.8 kcal/mol
  broken: H-C in C1CC(C2CCCO2)C1 93.3, Cl-Cl in ClCl 57.8
  formed: H-Cl in Cl 103.0, C-Cl in ClC1CCC(C2CCC2)O1 83.9